Computed reaction thermochemistry (gas phase, 298.15 K, machine-learned potential, ±0.6 kcal/mol)

{"reaction": "NC(=O)CC(=O)OCF + ClCl (chlorine) → NC(=O)CC(=O)OC(F)Cl + Cl (hydrogen chloride)", "type": "chlorination of a saturated carbon", "reaction_enthalpy_kcal_per_mol": -27.9, "delta_g_kcal_per_mol": -27.3}
{"reaction": "C1=C(Cc2ccccc2)CCC1 + [H][H] (hydrogen) → c1ccc(CC2CCCC2)cc1 (benzylcyclopentane)", "type": "hydrogenation of the C=C bond", "reaction_enthalpy_kcal_per_mol": -24.8, "delta_g_kcal_per_mol": -16.3}
{"reaction": "COC1CCC(=O)CC1 + ClCl (chlorine) → COC1CCC(=O)C(Cl)C1 + Cl (hydrogen chloride)", "type": "chlorination of a saturated carbon", "reaction_enthalpy_kcal_per_mol": -27.8, "delta_g_kcal_per_mol": -27.2}
{"reaction": "COC(=N)CC#N + [H][H] (hydrogen) → COC(N)CC#N", "type": "hydrogenation of the C=N bond", "reaction_enthalpy_kcal_per_mol": -16.8, "delta_g_kcal_per_mol": -8.0}